Heats of reaction, calculated (isolated molecules, 298.15 K, ±0.04 eV):

reaction: reaction enthalpy (eV); ΔG (eV)
- FC(F)(F)c1cc(Cl)cc(S)n1 + O[N+](=O)[O-] (nitric acid) = O=[N+]([O-])c1c(Cl)cc(C(F)(F)F)nc1S + O (water): -0.817; -0.756
- Fc1cc(-c2ccccc2)cc(S)n1 + O[N+](=O)[O-] (nitric acid) = O=[N+]([O-])c1ccccc1-c1cc(F)nc(S)c1 + O (water): -1.076; -1.007
- N#Cc1cc(C(F)(F)F)cc(C(N)=O)n1 + O (water) = N (ammonia) + N#Cc1cc(C(F)(F)F)cc(C(=O)O)n1: 0.246; 0.259
- N#Cc1cc(CN)cc(-c2ccccc2)n1 + C (methane) = C#N (hydrogen cyanide) + Cc1cc(CN)cc(-c2ccccc2)n1: 0.245; 0.200
- N#Cc1cc(CN)cc(C2CC2)n1 + ClCl (chlorine) = N#Cc1nc(C2CC2)cc(CN)c1Cl + Cl (hydrogen chloride): -1.126; -1.095
- N#Cc1cc(CO)nc(C2CC2)c1 + ClCl (chlorine) = N#Cc1cc(CO)nc(C2(Cl)CC2)c1 + Cl (hydrogen chloride): -1.181; -1.139
- N#Cc1cc(F)cc(C(F)(F)F)n1 + ClCl (chlorine) = N#Cc1cc(F)c(Cl)c(C(F)(F)F)n1 + Cl (hydrogen chloride): -0.944; -0.916
- N#Cc1cc(O)nc(CO)c1 = N#Cc1cc(O)nc(C=O)c1 + [H][H] (hydrogen): 0.773; 0.405
- NC(=O)c1cc(C(F)(F)F)cc(Cl)n1 + C (methane) = Cc1cc(Cl)nc(C(N)=O)c1 + FC(F)F (fluoroform): 0.036; -0.074
- NC(=O)c1cc(C=O)nc(C(F)(F)F)c1 + O[N+](=O)[O-] (nitric acid) = NC(=O)c1cc(C=O)nc(C(F)(F)F)c1[N+](=O)[O-] + O (water): -0.714; -0.635
- NC(=O)c1cc(CO)cc(C(=O)O)n1 + ClCl (chlorine) = NC(=O)c1cc(CO)c(Cl)c(C(=O)O)n1 + Cl (hydrogen chloride): -0.980; -0.943